## Computed bond lengths and angles (isolated molecules, atoms numbered as in the SMILES, hydrogens last)

### CC/C=N/OC(=O)CCC(=O)O

bond	length (Å)
C1-C2	1.519
C2-C3	1.492
C3=N4	1.272
N4-O5	1.418
O5-C6	1.365
C6=O7	1.198
C6-C8	1.507
C8-C9	1.515
C9-C10	1.504
C10=O11	1.203
C10-O12	1.346
C1-H13	1.088
C1-H14	1.088
C1-H15	1.088
C2-H16	1.093
C2-H17	1.093
C3-H18	1.087
C8-H19	1.089
C8-H20	1.087
C9-H21	1.091
C9-H22	1.087
O12-H23	0.965

angle	value (degrees)
C1-C2-C3	114.6
C2-C3-N4	120.1
C3-N4-O5	109.0
N4-O5-C6	113.6
O5-C6-O7	117.4
O5-C6-C8	118.1
O7-C6-C8	124.5
C6-C8-C9	110.2
C8-C9-C10	111.5
C9-C10-O11	125.4
C9-C10-O12	111.7
O11-C10-O12	122.8

### CC/C=N\OC(=O)CCC(=O)O

bond	length (Å)
C1-C2	1.530
C2-C3	1.495
C3=N4	1.276
N4-O5	1.418
O5-C6	1.366
C6=O7	1.198
C6-C8	1.506
C8-C9	1.515
C9-C10	1.504
C10=O11	1.203
C10-O12	1.346
C1-H13	1.089
C1-H14	1.088
C1-H15	1.088
C2-H16	1.089
C2-H17	1.088
C3-H18	1.084
C8-H19	1.089
C8-H20	1.088
C9-H21	1.091
C9-H22	1.087
O12-H23	0.965

angle	value (degrees)
C1-C2-C3	111.1
C2-C3-N4	127.5
C3-N4-O5	109.7
N4-O5-C6	113.5
O5-C6-O7	117.2
O5-C6-C8	118.2
O7-C6-C8	124.6
C6-C8-C9	110.1
C8-C9-C10	111.6
C9-C10-O11	125.4
C9-C10-O12	111.7
O11-C10-O12	122.8

### NCS

bond	length (Å)
N1-C2	1.439
C2-S3	1.836
N1-H4	1.011
N1-H5	1.010
C2-H6	1.087
C2-H7	1.086
S3-H8	1.337

angle	value (degrees)
N1-C2-S3	117.4

### O=C(Cc1ccc(Cl)cc1)SCO

bond	length (Å)
O1=C2	1.213
C2-C3	1.515
C3-C4	1.509
C4:C5	1.395
C5:C6	1.388
C6:C7	1.389
C7-Cl8	1.731
C7:C9	1.387
C9:C10	1.390
C2-S11	1.762
S11-C12	1.827
C12-O13	1.389
C10:C4	1.392
C3-H14	1.089
C3-H15	1.089
C5-H16	1.082
C6-H17	1.080
C9-H18	1.080
C10-H19	1.082
C12-H20	1.090
C12-H21	1.086
O13-H22	0.964

angle	value (degrees)
O1-C2-C3	122.7
O1-C2-S11	122.9
C3-C2-S11	114.3
C2-C3-C4	109.5
C3-C4-C5	120.2
C3-C4-C10	120.7
C5-C4-C10	119.0
C4-C5-C6	120.7
C5-C6-C7	119.2
C6-C7-Cl8	119.4
C6-C7-C9	121.1
Cl8-C7-C9	119.5
C7-C9-C10	119.1
C9-C10-C4	120.9

### O=S(=O)(Nc1cnno1)[C@H]1CCC[C@H]2CCC[C@H]21

bond	length (Å)
O1=S2	1.425
S2=O3	1.424
S2-N4	1.661
N4-C5	1.374
C5:C6	1.364
C6:N7	1.372
N7:N8	1.242
N8:O9	1.487
S2-C10	1.782
C10-C11	1.525
C11-C12	1.526
C12-C13	1.523
C13-C14	1.527
C14-C15	1.528
C15-C16	1.543
C16-C17	1.546
C17-C18	1.538
O9:C5	1.321
C18-C10	1.532
C18-C14	1.537
N4-H19	1.008
C6-H20	1.071
C10-H21	1.095
C11-H22	1.091
C11-H23	1.091
C12-H24	1.094
C12-H25	1.090
C13-H26	1.091
C13-H27	1.094
C14-H28	1.093
C15-H29	1.090
C15-H30	1.091
C16-H31	1.088
C16-H32	1.089
C17-H33	1.088
C17-H34	1.089
C18-H35	1.092

angle	value (degrees)
O1-S2-O3	122.1
O1-S2-N4	106.4
O1-S2-C10	108.0
O3-S2-N4	104.1
O3-S2-C10	110.3
N4-S2-C10	104.4
S2-N4-C5	122.7
N4-C5-C6	133.1
N4-C5-O9	116.6
C6-C5-O9	110.3
C5-C6-N7	105.7
C6-N7-N8	112.6
N7-N8-O9	106.7
N8-O9-C5	104.7

### O=S(=O)(Nc1cnno1)[C@H]1CCC[C@H]2CCC[C@@H]21

bond	length (Å)
O1=S2	1.424
S2=O3	1.424
S2-N4	1.663
N4-C5	1.376
C5:C6	1.363
C6:N7	1.372
N7:N8	1.243
N8:O9	1.485
S2-C10	1.783
C10-C11	1.532
C11-C12	1.529
C12-C13	1.527
C13-C14	1.515
C14-C15	1.523
C15-C16	1.545
C16-C17	1.549
C17-C18	1.529
O9:C5	1.321
C18-C10	1.526
C18-C14	1.530
N4-H19	1.009
C6-H20	1.071
C10-H21	1.095
C11-H22	1.091
C11-H23	1.093
C12-H24	1.090
C12-H25	1.093
C13-H26	1.095
C13-H27	1.091
C14-H28	1.099
C15-H29	1.089
C15-H30	1.092
C16-H31	1.089
C16-H32	1.088
C17-H33	1.091
C17-H34	1.087
C18-H35	1.097

angle	value (degrees)
O1-S2-O3	122.1
O1-S2-N4	104.3
O1-S2-C10	109.2
O3-S2-N4	106.1
O3-S2-C10	108.6
N4-S2-C10	105.1
S2-N4-C5	121.7
N4-C5-C6	133.1
N4-C5-O9	116.6
C6-C5-O9	110.3
C5-C6-N7	105.7
C6-N7-N8	112.6
N7-N8-O9	106.8
N8-O9-C5	104.7